# Bond dissociation enthalpy by substituent (calculated, isolated molecules, 298.15 K, ±3 kJ/mol)

| substituent | molecule | product | bond dissociation enthalpy (kJ/mol) |
| --- | --- | --- | --- |
| isopropyl | CC(C)c1ccc(Cc2ccccc2)nc1 | CC(C)c1[c]cc(Cc2ccccc2)nc1 + [H] | 465 |
| amino | Nc1ccc(Cc2ccccc2)nc1 | Nc1[c]cc(Cc2ccccc2)nc1 + [H] | 470 |
| carbamoyl | NC(=O)c1ccc(Cc2ccccc2)nc1 | NC(=O)c1[c]cc(Cc2ccccc2)nc1 + [H] | 464 |
| methylsulfonyl | CS(=O)(=O)c1ccc(Cc2ccccc2)nc1 | CS(=O)(=O)c1[c]cc(Cc2ccccc2)nc1 + [H] | 476 |
| bromo | Brc1ccc(Cc2ccccc2)nc1 | Brc1[c]cc(Cc2ccccc2)nc1 + [H] | 474 |
| cyano | N#Cc1ccc(Cc2ccccc2)nc1 | N#Cc1[c]cc(Cc2ccccc2)nc1 + [H] | 476 |
| trifluoromethyl | FC(F)(F)c1ccc(Cc2ccccc2)nc1 | FC(F)(F)c1[c]cc(Cc2ccccc2)nc1 + [H] | 474 |
| fluoro | Fc1ccc(Cc2ccccc2)nc1 | Fc1[c]cc(Cc2ccccc2)nc1 + [H] | 479 |
| nitro | O=[N+]([O-])c1ccc(Cc2ccccc2)nc1 | O=[N+]([O-])c1[c]cc(Cc2ccccc2)nc1 + [H] | 482 |
| acetoxy | CC(=O)Oc1ccc(Cc2ccccc2)nc1 | CC(=O)Oc1[c]cc(Cc2ccccc2)nc1 + [H] | 473 |
| vinyl | C=Cc1ccc(Cc2ccccc2)nc1 | C=Cc1[c]cc(Cc2ccccc2)nc1 + [H] | 466 |
| methyl | Cc1ccc(Cc2ccccc2)nc1 | Cc1[c]cc(Cc2ccccc2)nc1 + [H] | 467 |
| methylthio | CSc1ccc(Cc2ccccc2)nc1 | CSc1[c]cc(Cc2ccccc2)nc1 + [H] | 467 |
| hydroxymethyl | OCc1ccc(Cc2ccccc2)nc1 | OCc1[c]cc(Cc2ccccc2)nc1 + [H] | 471 |
| carboxy | O=C(O)c1ccc(Cc2ccccc2)nc1 | O=C(O)c1[c]cc(Cc2ccccc2)nc1 + [H] | 475 |
| aminomethyl | NCc1ccc(Cc2ccccc2)nc1 | NCc1[c]cc(Cc2ccccc2)nc1 + [H] | 468 |
| methoxycarbonyl | COC(=O)c1ccc(Cc2ccccc2)nc1 | COC(=O)c1[c]cc(Cc2ccccc2)nc1 + [H] | 474 |
| hydroxy | Oc1ccc(Cc2ccccc2)nc1 | Oc1[c]cc(Cc2ccccc2)nc1 + [H] | 473 |
| cyclopropyl | c1ccc(Cc2ccc(C3CC3)cn2)cc1 | [c]1cc(Cc2ccccc2)ncc1C1CC1 + [H] | 466 |
| methoxy | COc1ccc(Cc2ccccc2)nc1 | COc1[c]cc(Cc2ccccc2)nc1 + [H] | 469 |

| substituent | molecule | product | bond dissociation enthalpy (kJ/mol) |
| --- | --- | --- | --- |
| carboxy | C#CCCCC(=O)O | C#C[CH2] + [CH2]CC(=O)O | 332 |
| ethynyl | C#CCCCC#C | C#C[CH2] + C#CC[CH2] | 335 |
| phosphonooxy | C#CCCCOP(=O)(O)O | C#C[CH2] + [CH2]COP(=O)(O)O | 340 |
| amino | C#CCCCN | C#C[CH2] + [CH2]CN | 331 |
| methyl | C#CCCCC | C#C[CH2] + [CH2]CC | 329 |
| hydroxymethyl | C#CCCCCO | C#C[CH2] + [CH2]CCO | 331 |
| benzyl | C#CCCCCc1ccccc1 | C#C[CH2] + [CH2]CCc1ccccc1 | 330 |
| phenyl | C#CCCCc1ccccc1 | C#C[CH2] + [CH2]Cc1ccccc1 | 335 |
| sulfooxy | C#CCCCOS(=O)(=O)O | C#C[CH2] + [CH2]COS(=O)(=O)O | 337 |
| trifluoromethyl | C#CCCCC(F)(F)F | C#C[CH2] + [CH2]CC(F)(F)F | 333 |
| aminomethyl | C#CCCCCN | C#C[CH2] + [CH2]CCN | 329 |
| isopropyl | C#CCCCC(C)C | C#C[CH2] + [CH2]CC(C)C | 328 |
| mercapto | C#CCCCS | C#C[CH2] + [CH2]CS | 328 |
| cyclopropyl | C#CCCCC1CC1 | C#C[CH2] + [CH2]CC1CC1 | 330 |
| tert-butyl | C#CCCCC(C)(C)C | C#C[CH2] + [CH2]CC(C)(C)C | 326 |
| chloro | C#CCCCCl | C#C[CH2] + [CH2]CCl | 330 |
| fluoro | C#CCCCF | C#C[CH2] + [CH2]CF | 334 |
| acetyl | C#CCCCC(C)=O | C#C[CH2] + [CH2]CC(C)=O | 333 |
| acetamido | C#CCCCNC(C)=O | C#C[CH2] + [CH2]CNC(C)=O | 336 |
| methylthio | C#CCCCSC | C#C[CH2] + [CH2]CSC | 327 |

| substituent | molecule | product | bond dissociation enthalpy (kJ/mol) |
| --- | --- | --- | --- |
| cyclopropyl | CC(C)c1cccc(S(=O)(=O)NCC2CC2)c1 | CC(C)c1[c]ccc(S(=O)(=O)NCC2CC2)c1 + [H] | 472 |
| nitro | CC(C)c1cccc(S(=O)(=O)NC[N+](=O)[O-])c1 | CC(C)c1[c]ccc(S(=O)(=O)NC[N+](=O)[O-])c1 + [H] | 471 |
| chloro | CC(C)c1cccc(S(=O)(=O)NCCl)c1 | CC(C)c1[c]ccc(S(=O)(=O)NCCl)c1 + [H] | 472 |
| methylthio | CSCNS(=O)(=O)c1cccc(C(C)C)c1 | CSCNS(=O)(=O)c1cc[c]c(C(C)C)c1 + [H] | 472 |
| trifluoromethyl | CC(C)c1cccc(S(=O)(=O)NCC(F)(F)F)c1 | CC(C)c1[c]ccc(S(=O)(=O)NCC(F)(F)F)c1 + [H] | 471 |
| H | CNS(=O)(=O)c1cccc(C(C)C)c1 | CNS(=O)(=O)c1cc[c]c(C(C)C)c1 + [H] | 472 |
| formyl | CC(C)c1cccc(S(=O)(=O)NCC=O)c1 | CC(C)c1[c]ccc(S(=O)(=O)NCC=O)c1 + [H] | 470 |
| cyano | CC(C)c1cccc(S(=O)(=O)NCC#N)c1 | CC(C)c1[c]ccc(S(=O)(=O)NCC#N)c1 + [H] | 471 |
| fluoro | CC(C)c1cccc(S(=O)(=O)NCF)c1 | CC(C)c1[c]ccc(S(=O)(=O)NCF)c1 + [H] | 472 |
| methoxycarbonyl | COC(=O)CNS(=O)(=O)c1cccc(C(C)C)c1 | COC(=O)CNS(=O)(=O)c1cc[c]c(C(C)C)c1 + [H] | 470 |
| hydroxymethyl | CC(C)c1cccc(S(=O)(=O)NCCO)c1 | CC(C)c1[c]ccc(S(=O)(=O)NCCO)c1 + [H] | 469 |
| tert-butyl | CC(C)c1cccc(S(=O)(=O)NCC(C)(C)C)c1 | CC(C)c1[c]ccc(S(=O)(=O)NCC(C)(C)C)c1 + [H] | 472 |
| acetamido | CC(=O)NCNS(=O)(=O)c1cccc(C(C)C)c1 | CC(=O)NCNS(=O)(=O)c1cc[c]c(C(C)C)c1 + [H] | 469 |
| methoxy | COCNS(=O)(=O)c1cccc(C(C)C)c1 | COCNS(=O)(=O)c1cc[c]c(C(C)C)c1 + [H] | 471 |
| methylsulfonyl | CC(C)c1cccc(S(=O)(=O)NCS(C)(=O)=O)c1 | CC(C)c1[c]ccc(S(=O)(=O)NCS(C)(=O)=O)c1 + [H] | 471 |
| aminomethyl | CC(C)c1cccc(S(=O)(=O)NCCN)c1 | CC(C)c1[c]ccc(S(=O)(=O)NCCN)c1 + [H] | 471 |
| ethyl | CCCNS(=O)(=O)c1cccc(C(C)C)c1 | CCCNS(=O)(=O)c1cc[c]c(C(C)C)c1 + [H] | 472 |
| methyl | CCNS(=O)(=O)c1cccc(C(C)C)c1 | CCNS(=O)(=O)c1cc[c]c(C(C)C)c1 + [H] | 472 |
| amino | CC(C)c1cccc(S(=O)(=O)NCN)c1 | CC(C)c1[c]ccc(S(=O)(=O)NCN)c1 + [H] | 472 |
| carboxy | CC(C)c1cccc(S(=O)(=O)NCC(=O)O)c1 | CC(C)c1[c]ccc(S(=O)(=O)NCC(=O)O)c1 + [H] | 471 |